Molecules in contact (computed, isolated molecules, best geometry found, against the relaxed molecules far apart, ±0.4 kJ/mol)

| pair | energy gained on contact (kJ/mol) | closest contact |
| --- | --- | --- |
| c1cocn1 with Clc1ccccc1 | 16.4 | H···Cl 3.25 Å |
| CC(=O)CP with COC=O | 19.9 | O···H 2.37 Å |